## Electron affinities of radicals, calculated (gas phase, 298.15 K, from a machine-learned potential, ±0.5 kcal/mol)

| radical | anion | electron affinity (kcal/mol) |
| --- | --- | --- |
| C=CC=C(SC)C(=O)[C]1CO1 | C=CC=C(SC)C(=O)[C-]1CO1 | 45.2 |
| [CH2]C(=O)OC(=O)C(=CC=C)SC | C=CC=C(SC)C(=O)OC([CH2-])=O | 60.1 |
| C=CC=C([S])C=O | C=CC=C([S-])C=O | 62.4 |